Calculated effects of one substituent (isolated molecules, 298.15 K, machine-learned potential, ±0.5 kcal/mol):

Bond dissociation enthalpy

substituent: molecule; product; bond dissociation enthalpy (kcal/mol)
H: Cc1ccc(CP)cc1; Cc1ccc([CH]P)cc1 + [H]; 86.7
methoxycarbonyl: COC(=O)PCc1ccc(C)cc1; COC(=O)P[CH]c1ccc(C)cc1 + [H]; 87.7
4-aminophenyl: Cc1ccc(CPc2ccc(N)cc2)cc1; Cc1ccc([CH]Pc2ccc(N)cc2)cc1 + [H]; 87.7
phenyl: Cc1ccc(CPc2ccccc2)cc1; Cc1ccc([CH]Pc2ccccc2)cc1 + [H]; 87.8
carbamoyl: Cc1ccc(CPC(N)=O)cc1; Cc1ccc([CH]PC(N)=O)cc1 + [H]; 87.8
fluoromethyl: Cc1ccc(CPCF)cc1; Cc1ccc([CH]PCF)cc1 + [H]; 88.3

2-hydroxyethyl: O=CCC(CCO)COc1ccccc1; O=CC[C](CCO)COc1ccccc1 + [H]; 98.2
chloromethyl: O=CCC(CCl)COc1ccccc1; O=CC[C](CCl)COc1ccccc1 + [H]; 98.5
methylsulfonyl: CS(=O)(=O)C(CC=O)COc1ccccc1; CS(=O)(=O)[C](CC=O)COc1ccccc1 + [H]; 99.4
fluoromethyl: O=CCC(CF)COc1ccccc1; O=CC[C](CF)COc1ccccc1 + [H]; 99.7
acetoxy: CC(=O)OC(CC=O)COc1ccccc1; CC(=O)O[C](CC=O)COc1ccccc1 + [H]; 100.7
H: O=CCCCOc1ccccc1; O=CC[CH]COc1ccccc1 + [H]; 100.8

Proton affinity

substituent: molecule; product; proton affinity (kcal/mol)
nitro: C=Cc1cc([N+](=O)[O-])on1; C=Cc1cc([N+](=O)[O-])o[nH+]1; 193.5
cyano: C=Cc1cc(C#N)on1; C=Cc1cc(C#N)o[nH+]1; 195.4
trifluoromethyl: C=Cc1cc(C(F)(F)F)on1; C=Cc1cc(C(F)(F)F)o[nH+]1; 198.8
methylsulfonyl: C=Cc1cc(S(C)(=O)=O)on1; C=Cc1cc(S(C)(=O)=O)o[nH+]1; 200.6
formyl: C=Cc1cc(C=O)on1; C=Cc1cc(C=O)o[nH+]1; 201.5
fluoro: C=Cc1cc(F)on1; C=Cc1cc(F)o[nH+]1; 202.6
carboxy: C=Cc1cc(C(=O)O)on1; C=Cc1cc(C(=O)O)o[nH+]1; 203.5
acetyl: C=Cc1cc(C(C)=O)on1; C=Cc1cc(C(C)=O)o[nH+]1; 204.7
chloro: C=Cc1cc(Cl)on1; C=Cc1cc(Cl)o[nH+]1; 204.8
bromo: C=Cc1cc(Br)on1; C=Cc1cc(Br)o[nH+]1; 205.6
mercapto: C=Cc1cc(S)on1; C=Cc1cc(S)o[nH+]1; 209.9
vinyl: C=Cc1cc(C=C)on1; C=Cc1cc(C=C)o[nH+]1; 212.3
acetoxy: C=Cc1cc(OC(C)=O)on1; C=Cc1cc(OC(C)=O)o[nH+]1; 212.5
methyl: C=Cc1cc(C)on1; C=Cc1cc(C)o[nH+]1; 213.0
methoxy: C=Cc1cc(OC)on1; C=Cc1cc(OC)o[nH+]1; 214.7
isopropyl: C=Cc1cc(C(C)C)on1; C=Cc1cc(C(C)C)o[nH+]1; 214.8
phenyl: C=Cc1cc(-c2ccccc2)on1; C=Cc1cc(-c2ccccc2)o[nH+]1; 215.3
benzyl: C=Cc1cc(Cc2ccccc2)on1; C=Cc1cc(Cc2ccccc2)o[nH+]1; 215.4
tert-butyl: C=Cc1cc(C(C)(C)C)on1; C=Cc1cc(C(C)(C)C)o[nH+]1; 215.5
cyclopropyl: C=Cc1cc(C2CC2)on1; C=Cc1cc(C2CC2)o[nH+]1; 215.6